Conformers, calculated (gas phase, atoms numbered as in the SMILES, hydrogens last, ±0.004 eV)

C[C@@H]1CC[C@@H]2[C@@]1(Br)CCCC[C@@]2(C=O)O[C@@H]1CCS1

| conformer | shape | energy above the lowest (eV) |
| --- | --- | --- |
| 1 | C11-C12-C13-O14 -124°; C11-C12-O15-C16 -162°; C12-O15-C16-C17 -162° | 0.000 |
| 2 | C11-C12-C13-O14 -32°; C11-C12-O15-C16 60°; C12-O15-C16-C17 -162° | 0.021 |
| 3 | C11-C12-C13-O14 -12°; C11-C12-O15-C16 -56°; C12-O15-C16-C17 -161° | 0.030 |
| 4 | C11-C12-C13-O14 -115°; C11-C12-O15-C16 41°; C12-O15-C16-C17 -179° | 0.051 |
| 5 | C11-C12-C13-O14 128°; C11-C12-O15-C16 -57°; C12-O15-C16-C17 -159° | 0.052 |

C[C@@H]1CC[C@@H]2[C@]1(Br)CCCC[C@]2(C=O)O[C@H]1CCS1

| conformer | shape | energy above the lowest (eV) |
| --- | --- | --- |
| 1 | C11-C12-C13-O14 -127°; C11-C12-O15-C16 51°; C12-O15-C16-C17 163° | 0.000 |
| 2 | C11-C12-C13-O14 103°; C11-C12-O15-C16 145°; C12-O15-C16-C17 153° | 0.021 |
| 3 | C11-C12-C13-O14 16°; C11-C12-O15-C16 54°; C12-O15-C16-C17 165° | 0.021 |
| 4 | C11-C12-C13-O14 -127°; C11-C12-O15-C16 51°; C12-O15-C16-C17 164° | 0.038 |
| 5 | C11-C12-C13-O14 99°; C11-C12-O15-C16 -54°; C12-O15-C16-C17 112° | 0.043 |

C[C@@H]1CC[C@H]2[C@@]1(Br)CCCC[C@@]2(C=O)O[C@@H]1CCS1

| conformer | shape | energy above the lowest (eV) |
| --- | --- | --- |
| 1 | C11-C12-C13-O14 128°; C11-C12-O15-C16 -52°; C12-O15-C16-C17 -163° | 0.000 |
| 2 | C11-C12-C13-O14 127°; C11-C12-O15-C16 -51°; C12-O15-C16-C17 -163° | 0.000 |
| 3 | C11-C12-C13-O14 -98°; C11-C12-O15-C16 -149°; C12-O15-C16-C17 -148° | 0.051 |
| 4 | C11-C12-C13-O14 -6°; C11-C12-O15-C16 -52°; C12-O15-C16-C17 -168° | 0.149 |

CC#C/C=C/[C@@H]1C[C@@H]1c1ccc(Cl)cc1

| conformer | shape | energy above the lowest (eV) |
| --- | --- | --- |
| 1 | C4-C5-C6-C7 -148°; C7-C8-C9-C10 40° | 0.000 |
| 2 | C4-C5-C6-C7 -148°; C7-C8-C9-C10 -143° | 0.000 |
| 3 | C4-C5-C6-C7 -148°; C7-C8-C9-C10 44° | 0.001 |
| 4 | C4-C5-C6-C7 -12°; C7-C8-C9-C10 30° | 0.064 |
| 5 | C4-C5-C6-C7 -11°; C7-C8-C9-C10 39° | 0.067 |

CC#C/C=C/[C@@H]1C[C@H]1c1ccc(Cl)cc1

| conformer | shape | energy above the lowest (eV) |
| --- | --- | --- |
| 1 | C4-C5-C6-C7 -147°; C7-C8-C9-C10 -30° | 0.000 |
| 2 | C4-C5-C6-C7 -16°; C7-C8-C9-C10 -150° | 0.012 |
| 3 | C4-C5-C6-C7 -20°; C7-C8-C9-C10 121° | 0.064 |

CC#C/C=C\[C@@H]1C[C@@H]1c1ccc(Cl)cc1

| conformer | shape | energy above the lowest (eV) |
| --- | --- | --- |
| 1 | C4-C5-C6-C7 -149°; C7-C8-C9-C10 -142° | 0.000 |
| 2 | C4-C5-C6-C7 -149°; C7-C8-C9-C10 -141° | 0.000 |
| 3 | C4-C5-C6-C7 -148°; C7-C8-C9-C10 36° | 0.000 |
| 4 | C4-C5-C6-C7 -150°; C7-C8-C9-C10 -143° | 0.000 |
| 5 | C4-C5-C6-C7 144°; C7-C8-C9-C10 162° | 0.094 |